**Heats of reaction (calculated, isolated molecules, 298.15 K, ±3 kJ/mol)**

| reaction | type | ΔH (kJ/mol) | ΔG (kJ/mol) |
| --- | --- | --- | --- |
| COC(=O)c1csc(C#N)n1 + chlorine (ClCl) → COC(=O)c1nc(C#N)sc1Cl + hydrogen chloride (Cl) | chlorination of the aromatic ring | -89 | -87 |
| COC(=O)c1csc(C#N)n1 + chlorine (ClCl) → N#Cc1nc(C(=O)OCCl)cs1 + hydrogen chloride (Cl) | chlorination of a saturated carbon | -107 | -105 |
| CS(=O)(=O)c1csc(N)n1 + chlorine (ClCl) → CS(=O)(=O)c1nc(N)sc1Cl + hydrogen chloride (Cl) | chlorination of the aromatic ring | -86 | -84 |
| CS(=O)(=O)c1csc(N)n1 + nitric acid (O[N+](=O)[O-]) → CS(=O)(=O)c1nc(N)sc1[N+](=O)[O-] + water (O) | nitration of the aromatic ring with nitric acid | -70 | -62 |
| CC(=O)OC(NC(=O)c1ccccc1)C(C)=O + chlorine (ClCl) → CC(=O)OC(NC(=O)c1ccc(Cl)cc1)C(C)=O + hydrogen chloride (Cl) | chlorination of the aromatic ring | -120 | -115 |
| CC(=O)OC(NC(=O)c1ccccc1)C(C)=O + nitric acid (O[N+](=O)[O-]) → CC(=O)OC(NC(=O)c1cccc([N+](=O)[O-])c1)C(C)=O + water (O) | nitration of the aromatic ring with nitric acid | -123 | -116 |
| CC(CCBr)C(F)(F)F → C=CC(C)C(F)(F)F + hydrogen bromide (Br) | loss of hydrogen bromide | 73 | 27 |
| CC(CCBr)C(F)(F)F + methane (C) → CC(C)C(F)(F)F + bromoethane (CCBr) | exchange of groups with methane | 8 | -3 |
| O=CN1CCC(C(F)(F)F)C1 + methane (C) → CC1CCN(C=O)C1 + fluoroform (FC(F)F) | exchange of groups with methane | 32 | 24 |
| O=CN1CCC(C(F)(F)F)C1 + hydrogen peroxide (OO) → O=C(O)N1CCC(C(F)(F)F)C1 + water (O) | oxidation of the C(=O)-H group with hydrogen peroxide | -351 | -345 |
| CC(=O)C1(CSc2ccccc2)CS1 + chlorine (ClCl) → CC(=O)C1(CSc2ccccc2Cl)CS1 + hydrogen chloride (Cl) | chlorination of the aromatic ring | -116 | -111 |
| CC(=O)C1(CSc2ccccc2)CS1 + methane (C) → CC(=O)C1(C)CS1 + methylthiobenzene (CSc1ccccc1) | exchange of groups with methane | 24 | 10 |